**Bond lengths and angles, calculated (gas phase, atoms numbered as in the SMILES, hydrogens last)**

CCSCN:

{"bond": "C1-C2", "length_angstrom": 1.519}
{"bond": "C2-S3", "length_angstrom": 1.807}
{"bond": "S3-C4", "length_angstrom": 1.824}
{"bond": "C4-N5", "length_angstrom": 1.443}
{"bond": "C1-H6", "length_angstrom": 1.088}
{"bond": "C1-H7", "length_angstrom": 1.090}
{"bond": "C1-H8", "length_angstrom": 1.089}
{"bond": "C2-H9", "length_angstrom": 1.091}
{"bond": "C2-H10", "length_angstrom": 1.089}
{"bond": "C4-H11", "length_angstrom": 1.088}
{"bond": "C4-H12", "length_angstrom": 1.088}
{"bond": "N5-H13", "length_angstrom": 1.011}
{"bond": "N5-H14", "length_angstrom": 1.011}

{"angle": "C1-C2-S3", "value_degrees": 114.3}
{"angle": "C2-S3-C4", "value_degrees": 100.6}
{"angle": "S3-C4-N5", "value_degrees": 117.4}

CCSCOC(C)=O:

{"bond": "C1-C2", "length_angstrom": 1.518}
{"bond": "C2-S3", "length_angstrom": 1.810}
{"bond": "S3-C4", "length_angstrom": 1.780}
{"bond": "C4-O5", "length_angstrom": 1.437}
{"bond": "O5-C6", "length_angstrom": 1.349}
{"bond": "C6-C7", "length_angstrom": 1.499}
{"bond": "C6=O8", "length_angstrom": 1.204}
{"bond": "C1-H9", "length_angstrom": 1.090}
{"bond": "C1-H10", "length_angstrom": 1.089}
{"bond": "C1-H11", "length_angstrom": 1.088}
{"bond": "C2-H12", "length_angstrom": 1.089}
{"bond": "C2-H13", "length_angstrom": 1.089}
{"bond": "C4-H14", "length_angstrom": 1.088}
{"bond": "C4-H15", "length_angstrom": 1.087}
{"bond": "C7-H16", "length_angstrom": 1.087}
{"bond": "C7-H17", "length_angstrom": 1.084}
{"bond": "C7-H18", "length_angstrom": 1.088}

{"angle": "C1-C2-S3", "value_degrees": 114.3}
{"angle": "C2-S3-C4", "value_degrees": 99.9}
{"angle": "S3-C4-O5", "value_degrees": 109.5}
{"angle": "C4-O5-C6", "value_degrees": 114.5}
{"angle": "O5-C6-C7", "value_degrees": 110.9}
{"angle": "O5-C6-O8", "value_degrees": 123.3}
{"angle": "C7-C6-O8", "value_degrees": 125.8}

CCSCc1ccc(C)cc1:

{"bond": "C1-C2", "length_angstrom": 1.519}
{"bond": "C2-S3", "length_angstrom": 1.806}
{"bond": "S3-C4", "length_angstrom": 1.817}
{"bond": "C4-C5", "length_angstrom": 1.500}
{"bond": "C5:C6", "length_angstrom": 1.391}
{"bond": "C6:C7", "length_angstrom": 1.393}
{"bond": "C7:C8", "length_angstrom": 1.392}
{"bond": "C8-C9", "length_angstrom": 1.503}
{"bond": "C8:C10", "length_angstrom": 1.397}
{"bond": "C10:C11", "length_angstrom": 1.387}
{"bond": "C11:C5", "length_angstrom": 1.396}
{"bond": "C1-H12", "length_angstrom": 1.089}
{"bond": "C1-H13", "length_angstrom": 1.088}
{"bond": "C1-H14", "length_angstrom": 1.090}
{"bond": "C2-H15", "length_angstrom": 1.090}
{"bond": "C2-H16", "length_angstrom": 1.090}
{"bond": "C4-H17", "length_angstrom": 1.089}
{"bond": "C4-H18", "length_angstrom": 1.090}
{"bond": "C6-H19", "length_angstrom": 1.083}
{"bond": "C7-H20", "length_angstrom": 1.083}
{"bond": "C9-H21", "length_angstrom": 1.088}
{"bond": "C9-H22", "length_angstrom": 1.089}
{"bond": "C9-H23", "length_angstrom": 1.091}
{"bond": "C10-H24", "length_angstrom": 1.083}
{"bond": "C11-H25", "length_angstrom": 1.082}

{"angle": "C1-C2-S3", "value_degrees": 114.1}
{"angle": "C2-S3-C4", "value_degrees": 100.5}
{"angle": "S3-C4-C5", "value_degrees": 113.6}
{"angle": "C4-C5-C6", "value_degrees": 120.7}
{"angle": "C4-C5-C11", "value_degrees": 120.9}
{"angle": "C6-C5-C11", "value_degrees": 118.4}
{"angle": "C5-C6-C7", "value_degrees": 120.9}
{"angle": "C6-C7-C8", "value_degrees": 120.9}
{"angle": "C7-C8-C9", "value_degrees": 121.1}
{"angle": "C7-C8-C10", "value_degrees": 118.1}
{"angle": "C9-C8-C10", "value_degrees": 120.9}
{"angle": "C8-C10-C11", "value_degrees": 121.1}
{"angle": "C10-C11-C5", "value_degrees": 120.7}

CCSCc1ccc(F)cc1:

{"bond": "C1-C2", "length_angstrom": 1.519}
{"bond": "C2-S3", "length_angstrom": 1.806}
{"bond": "S3-C4", "length_angstrom": 1.815}
{"bond": "C4-C5", "length_angstrom": 1.501}
{"bond": "C5:C6", "length_angstrom": 1.392}
{"bond": "C6:C7", "length_angstrom": 1.393}
{"bond": "C7:C8", "length_angstrom": 1.380}
{"bond": "C8-F9", "length_angstrom": 1.343}
{"bond": "C8:C10", "length_angstrom": 1.385}
{"bond": "C10:C11", "length_angstrom": 1.387}
{"bond": "C11:C5", "length_angstrom": 1.396}
{"bond": "C1-H12", "length_angstrom": 1.089}
{"bond": "C1-H13", "length_angstrom": 1.088}
{"bond": "C1-H14", "length_angstrom": 1.090}
{"bond": "C2-H15", "length_angstrom": 1.090}
{"bond": "C2-H16", "length_angstrom": 1.090}
{"bond": "C4-H17", "length_angstrom": 1.090}
{"bond": "C4-H18", "length_angstrom": 1.089}
{"bond": "C6-H19", "length_angstrom": 1.082}
{"bond": "C7-H20", "length_angstrom": 1.080}
{"bond": "C10-H21", "length_angstrom": 1.080}
{"bond": "C11-H22", "length_angstrom": 1.082}

{"angle": "C1-C2-S3", "value_degrees": 114.2}
{"angle": "C2-S3-C4", "value_degrees": 100.4}
{"angle": "S3-C4-C5", "value_degrees": 113.4}
{"angle": "C4-C5-C6", "value_degrees": 120.7}
{"angle": "C4-C5-C11", "value_degrees": 120.6}
{"angle": "C6-C5-C11", "value_degrees": 118.7}
{"angle": "C5-C6-C7", "value_degrees": 121.2}
{"angle": "C6-C7-C8", "value_degrees": 118.3}
{"angle": "C7-C8-F9", "value_degrees": 119.0}
{"angle": "C7-C8-C10", "value_degrees": 122.2}
{"angle": "F9-C8-C10", "value_degrees": 118.8}
{"angle": "C8-C10-C11", "value_degrees": 118.5}
{"angle": "C10-C11-C5", "value_degrees": 121.0}

CCSCc1cccs1:

{"bond": "C1-C2", "length_angstrom": 1.518}
{"bond": "C2-S3", "length_angstrom": 1.806}
{"bond": "S3-C4", "length_angstrom": 1.815}
{"bond": "C4-C5", "length_angstrom": 1.491}
{"bond": "C5:C6", "length_angstrom": 1.368}
{"bond": "C6:C7", "length_angstrom": 1.423}
{"bond": "C7:C8", "length_angstrom": 1.364}
{"bond": "C8:S9", "length_angstrom": 1.714}
{"bond": "S9:C5", "length_angstrom": 1.721}
{"bond": "C1-H10", "length_angstrom": 1.088}
{"bond": "C1-H11", "length_angstrom": 1.089}
{"bond": "C1-H12", "length_angstrom": 1.090}
{"bond": "C2-H13", "length_angstrom": 1.091}
{"bond": "C2-H14", "length_angstrom": 1.090}
{"bond": "C4-H15", "length_angstrom": 1.090}
{"bond": "C4-H16", "length_angstrom": 1.089}
{"bond": "C6-H17", "length_angstrom": 1.080}
{"bond": "C7-H18", "length_angstrom": 1.079}
{"bond": "C8-H19", "length_angstrom": 1.077}

{"angle": "C1-C2-S3", "value_degrees": 114.2}
{"angle": "C2-S3-C4", "value_degrees": 100.3}
{"angle": "S3-C4-C5", "value_degrees": 114.0}
{"angle": "C4-C5-C6", "value_degrees": 127.3}
{"angle": "C4-C5-S9", "value_degrees": 121.8}
{"angle": "C6-C5-S9", "value_degrees": 110.9}
{"angle": "C5-C6-C7", "value_degrees": 113.1}
{"angle": "C6-C7-C8", "value_degrees": 112.1}
{"angle": "C7-C8-S9", "value_degrees": 111.8}
{"angle": "C8-S9-C5", "value_degrees": 92.1}

CN(C)CSCC#N:

{"bond": "C1-N2", "length_angstrom": 1.455}
{"bond": "N2-C3", "length_angstrom": 1.453}
{"bond": "N2-C4", "length_angstrom": 1.444}
{"bond": "C4-S5", "length_angstrom": 1.808}
{"bond": "S5-C6", "length_angstrom": 1.810}
{"bond": "C6-C7", "length_angstrom": 1.459}
{"bond": "C7#N8", "length_angstrom": 1.157}
{"bond": "C1-H9", "length_angstrom": 1.088}
{"bond": "C1-H10", "length_angstrom": 1.088}
{"bond": "C1-H11", "length_angstrom": 1.100}
{"bond": "C3-H12", "length_angstrom": 1.088}
{"bond": "C3-H13", "length_angstrom": 1.100}
{"bond": "C3-H14", "length_angstrom": 1.088}
{"bond": "C4-H15", "length_angstrom": 1.090}
{"bond": "C4-H16", "length_angstrom": 1.100}
{"bond": "C6-H17", "length_angstrom": 1.087}
{"bond": "C6-H18", "length_angstrom": 1.087}

{"angle": "C1-N2-C3", "value_degrees": 110.8}
{"angle": "C1-N2-C4", "value_degrees": 110.4}
{"angle": "C3-N2-C4", "value_degrees": 111.7}
{"angle": "N2-C4-S5", "value_degrees": 113.0}
{"angle": "C4-S5-C6", "value_degrees": 97.9}
{"angle": "S5-C6-C7", "value_degrees": 111.9}
{"angle": "C6-C7-N8", "value_degrees": 177.0}